## Enthalpies of homolysis (calculated, gas phase, 298.15 K, some bonds left out, machine-learned potential, ±1.8 kJ/mol)

### C=COO

{"bond": "C-H", "radicals_formed": "[CH]=COO + hydrogen atom ([H])", "enthalpy_of_homolysis_kj_per_mol": 478}
{"bond": "O-H", "radicals_formed": "C=CO[O] + hydrogen atom ([H])", "enthalpy_of_homolysis_kj_per_mol": 364}
{"bond": "C-O", "radicals_formed": "vinyl radical ([CH]=C) + [O]O", "enthalpy_of_homolysis_kj_per_mol": 347}
{"bond": "O-O", "radicals_formed": "C=C[O] + hydroxyl radical ([OH])", "enthalpy_of_homolysis_kj_per_mol": 91}

### C=COP(=O)(OC)OC

{"bond": "C-H", "radicals_formed": "[CH]=COP(=O)(OC)OC + hydrogen atom ([H])", "enthalpy_of_homolysis_kj_per_mol": 480}
{"bond": "O-P", "radicals_formed": "C=CO[P](=O)OC + methoxy radical (C[O])", "enthalpy_of_homolysis_kj_per_mol": 471}
{"bond": "C-H", "radicals_formed": "C=[C]OP(=O)(OC)OC + hydrogen atom ([H])", "enthalpy_of_homolysis_kj_per_mol": 469}
{"bond": "C-O", "radicals_formed": "vinyl radical ([CH]=C) + COP([O])(=O)OC", "enthalpy_of_homolysis_kj_per_mol": 434}
{"bond": "C-H", "radicals_formed": "[CH2]OP(=O)(OC)OC=C + hydrogen atom ([H])", "enthalpy_of_homolysis_kj_per_mol": 419}
{"bond": "C-O", "radicals_formed": "C=COP([O])(=O)OC + methyl radical ([CH3])", "enthalpy_of_homolysis_kj_per_mol": 380}
{"bond": "O-P", "radicals_formed": "C=C[O] + CO[P](=O)OC", "enthalpy_of_homolysis_kj_per_mol": 374}

### C=CO[N+](=O)[O-]

{"bond": "C-H", "radicals_formed": "[CH]=CO[N+](=O)[O-] + hydrogen atom ([H])", "enthalpy_of_homolysis_kj_per_mol": 480}
{"bond": "C-O", "radicals_formed": "vinyl radical ([CH]=C) + [O][N+](=O)[O-]", "enthalpy_of_homolysis_kj_per_mol": 387}
{"bond": "N-O", "radicals_formed": "C=C[O] + O=[N+][O-]", "enthalpy_of_homolysis_kj_per_mol": 66}

### C=CP(=O)(O)O

{"bond": "O-P", "radicals_formed": "C=C[P](=O)O + hydroxyl radical ([OH])", "enthalpy_of_homolysis_kj_per_mol": 504}
{"bond": "O-H", "radicals_formed": "C=CP([O])(=O)O + hydrogen atom ([H])", "enthalpy_of_homolysis_kj_per_mol": 481}
{"bond": "C-H", "radicals_formed": "[CH]=CP(=O)(O)O + hydrogen atom ([H])", "enthalpy_of_homolysis_kj_per_mol": 463}
{"bond": "C-H", "radicals_formed": "C=[C]P(=O)(O)O + hydrogen atom ([H])", "enthalpy_of_homolysis_kj_per_mol": 454}
{"bond": "C-P", "radicals_formed": "vinyl radical ([CH]=C) + O=[P](O)O", "enthalpy_of_homolysis_kj_per_mol": 422}

### C=CP(C)(C)=O

{"bond": "C-H", "radicals_formed": "[CH]=CP(C)(C)=O + hydrogen atom ([H])", "enthalpy_of_homolysis_kj_per_mol": 460}
{"bond": "C-H", "radicals_formed": "C=[C]P(C)(C)=O + hydrogen atom ([H])", "enthalpy_of_homolysis_kj_per_mol": 446}
{"bond": "C-H", "radicals_formed": "[CH2]P(C)(=O)C=C + hydrogen atom ([H])", "enthalpy_of_homolysis_kj_per_mol": 431}
{"bond": "C-P", "radicals_formed": "vinyl radical ([CH]=C) + C[P](C)=O", "enthalpy_of_homolysis_kj_per_mol": 397}
{"bond": "C-P", "radicals_formed": "C=C[P](C)=O + methyl radical ([CH3])", "enthalpy_of_homolysis_kj_per_mol": 356}

### C=CP(C)C

{"bond": "C-H", "radicals_formed": "[CH]=CP(C)C + hydrogen atom ([H])", "enthalpy_of_homolysis_kj_per_mol": 457}
{"bond": "C-H", "radicals_formed": "C=[C]P(C)C + hydrogen atom ([H])", "enthalpy_of_homolysis_kj_per_mol": 425}
{"bond": "C-H", "radicals_formed": "[CH2]P(C)C=C + hydrogen atom ([H])", "enthalpy_of_homolysis_kj_per_mol": 409}
{"bond": "C-P", "radicals_formed": "vinyl radical ([CH]=C) + C[P]C", "enthalpy_of_homolysis_kj_per_mol": 349}
{"bond": "C-P", "radicals_formed": "C=C[P]C + methyl radical ([CH3])", "enthalpy_of_homolysis_kj_per_mol": 292}